Computed enthalpies of isomers (gas phase, 298.15 K):

C7H13NO2 (±0.8 kJ/mol):

| isomer | relative enthalpy (kJ/mol) |
| --- | --- |
| CO[C@@H]1CC[C@@H](C(N)=O)C1 | 6 |
| CO[C@@H]1CC[C@H](C(N)=O)C1 | 0 |

C7H9ClO3 (±0.9 kJ/mol):

| isomer | relative enthalpy (kJ/mol) |
| --- | --- |
| COC(=O)CC(=O)/C=C\CCl | 6 |
| COC(=O)CC(=O)/C=C/CCl | 0 |

C4H12O3SSi (±1.7 kJ/mol):

| isomer | relative enthalpy (kJ/mol) |
| --- | --- |
| COC[SiH2]OC[S@@](C)=O | 79 |
| C[S@@](=O)CO[SiH2]CCO | 0 |

C17H27N3O4 (±4 kJ/mol):

| isomer | relative enthalpy (kJ/mol) |
| --- | --- |
| CO[C@@](O)([C@H]1CC[C@@]2(C(=O)OCC(C)C)C[C@@]12C)n1ncnc1C | 80 |
| CC(=O)N(CO)[C@@]1(C)CC[C@](CO)(CCCc2ccnc(O)n2)C1 | 0 |